Conformers (computed, gas phase, atoms numbered as in the SMILES, hydrogens last, ±0.4 kJ/mol)

**C[C@H]1NCC[C@@H]2C(NN)(NN)CS[C@@]12C(F)F**

| conformer | shape | relative energy (kJ/mol) |
| --- | --- | --- |
| 1 | C6-C7-N8-N9 -177°; C7-N8-N9-H29 -150°; C6-C7-N10-N11 73°; C7-N10-N11-H32 -149°; S13-C14-C15-F16 -55°; C1 on C2 axial; C7 on C6 equatorial; S13 on C14 equatorial; C15 on C14 axial | 0.0 |
| 2 | C6-C7-N8-N9 -172°; C7-N8-N9-H29 42°; C6-C7-N10-N11 -50°; C7-N10-N11-H32 -72°; S13-C14-C15-F16 -63°; C1 on C2 axial; C7 on C6 equatorial; S13 on C14 equatorial; C15 on C14 axial | 2.1 |
| 3 | C6-C7-N8-N9 176°; C7-N8-N9-H29 28°; C6-C7-N10-N11 53°; C7-N10-N11-H32 148°; S13-C14-C15-F16 -162°; C1 on C2 axial; C7 on C6 equatorial; S13 on C14 equatorial; C15 on C14 axial | 7.5 |
| 4 | C6-C7-N8-N9 56°; C7-N8-N9-H29 -85°; C6-C7-N10-N11 45°; C7-N10-N11-H32 152°; S13-C14-C15-F16 175°; C1 on C2 axial; C7 on C6 equatorial; S13 on C14 equatorial; C15 on C14 axial | 15.8 |
| 5 | C6-C7-N8-N9 53°; C7-N8-N9-H29 149°; C6-C7-N10-N11 41°; C7-N10-N11-H32 -94°; S13-C14-C15-F16 -162°; C1 on C2 axial; C7 on C6 equatorial; S13 on C14 equatorial; C15 on C14 axial | 20.5 |

**C[C@H]1NCC[C@@H]2C[C@H](Sc3cccc(N(C)C)c3)[C@H]3CCCS[C@]213**

| conformer | shape | relative energy (kJ/mol) |
| --- | --- | --- |
| 1 | C7-C8-S9-C10 175°; C8-S9-C10-C11 -64°; C13-C14-N15-C16 19°; C1 on C2 axial; C7 on C6 equatorial; S23 on C24 equatorial; C19 on C24 axial; C8 on C19 axial; C2 on C24 axial; C6 on C24 equatorial | 0.0 |
| 2 | C7-C8-S9-C10 -178°; C8-S9-C10-C11 -74°; C13-C14-N15-C16 -18°; C1 on C2 axial; C7 on C6 equatorial; S23 on C24 equatorial; C19 on C24 axial; C8 on C19 axial; C2 on C24 axial; C6 on C24 equatorial | 0.3 |
| 3 | C7-C8-S9-C10 62°; C8-S9-C10-C11 44°; C13-C14-N15-C16 17°; C1 on C2 axial; C7 on C6 equatorial; S23 on C24 equatorial; C19 on C24 axial; C8 on C19 axial; C2 on C24 axial; C6 on C24 equatorial | 2.0 |
| 4 | C7-C8-S9-C10 149°; C8-S9-C10-C11 -59°; C13-C14-N15-C16 17° | 7.0 |
| 5 | C7-C8-S9-C10 64°; C8-S9-C10-C11 73°; C13-C14-N15-C16 -162° | 11.4 |

**C[C@H]1NCC[C@@H]2C[C@H](Sc3cccc(N(C)C)c3)[C@H]3CCCS[C@@]213**

| conformer | shape | relative energy (kJ/mol) |
| --- | --- | --- |
| 1 | C7-C8-S9-C10 -61°; C8-S9-C10-C11 -96°; C13-C14-N15-C16 162° | 0.0 |
| 2 | C7-C8-S9-C10 165°; C8-S9-C10-C11 174°; C13-C14-N15-C16 -163° | 2.9 |
| 3 | C7-C8-S9-C10 173°; C8-S9-C10-C11 -52°; C13-C14-N15-C16 162° | 3.3 |
| 4 | C7-C8-S9-C10 71°; C8-S9-C10-C11 -91°; C13-C14-N15-C16 166°; C1 on C2 axial; C7 on C6 equatorial; S23 on C24 axial; C19 on C24 equatorial; C8 on C19 equatorial; C2 on C24 axial; C6 on C24 equatorial | 4.4 |
| 5 | C7-C8-S9-C10 68°; C8-S9-C10-C11 -102°; C13-C14-N15-C16 -20° | 5.5 |

**C[C@H]1NCC[C@H]2CCO[C@H]21**

| conformer | shape | relative energy (kJ/mol) |
| --- | --- | --- |
| 1 | C1 on C2 equatorial; C7 on C6 equatorial; O9 on C10 axial | 0.0 |
| 2 | C1 on C2 equatorial; C7 on C6 equatorial; O9 on C10 axial | 5.9 |
| 3 | differs in other angles | 15.4 |
| 4 | C1 on C2 axial; C7 on C6 axial; O9 on C10 equatorial | 20.9 |